Bond dissociation enthalpies (computed, isolated molecules, 298.15 K, ±2 kJ/mol)

Nc1ccc(CCOC=O)cc1

bond: radicals formed | bond dissociation enthalpy (kJ/mol)
C-H: Nc1[c]cc(CCOC=O)cc1 + [H] (hydrogen atom) | 473.5
C-H: Nc1c[c]c(CCOC=O)cc1 + [H] (hydrogen atom) | 470.4
C-C: Nc1cc[c]cc1 + [CH2]COC=O | 438.6
C-N: [NH2] (amino radical) + O=COCCc1cc[c]cc1 | 435.8
C-O: Nc1ccc(CC[O])cc1 + [CH]=O (formyl radical) | 419.2
C-H: Nc1ccc(C[CH]OC=O)cc1 + [H] (hydrogen atom) | 413.9
C-H: Nc1ccc(CCO[C]=O)cc1 + [H] (hydrogen atom) | 413.7
C-O: [CH2]Cc1ccc(N)cc1 + [O]C=O | 389.2
N-H: [NH]c1ccc(CCOC=O)cc1 + [H] (hydrogen atom) | 379.3
C-H: Nc1ccc([CH]COC=O)cc1 + [H] (hydrogen atom) | 370.4
C-C: [CH2]c1ccc(N)cc1 + [CH2]OC=O | 323.1

O=CCCOC=O

C-O: [O]CCC=O + [CH]=O (formyl radical) | 419.0
C-H: O=[C]OCCC=O + [H] (hydrogen atom) | 415.9
C-H: O=CC[CH]OC=O + [H] (hydrogen atom) | 413.7
C-H: O=C[CH]COC=O + [H] (hydrogen atom) | 387.8
C-O: [CH2]CC=O + [O]C=O | 381.2
C-H: O=[C]CCOC=O + [H] (hydrogen atom) | 375.8
C-C: [CH]=O (formyl radical) + [CH2]COC=O | 351.0
C-C: [CH2]C=O + [CH2]OC=O | 344.7

O=COCCB(O)O

B-O: O=COCC[B]O + [OH] (hydroxyl radical) | 623.8
O-H: [O]B(O)CCOC=O + [H] (hydrogen atom) | 480.9
C-B: [CH2]COC=O + O[B]O | 440.8
C-O: [CH]=O (formyl radical) + [O]CCB(O)O | 413.7
C-H: O=[C]OCCB(O)O + [H] (hydrogen atom) | 413.6
C-H: O=CO[CH]CB(O)O + [H] (hydrogen atom) | 409.0
C-H: O=COC[CH]B(O)O + [H] (hydrogen atom) | 405.8
C-O: [O]C=O + [CH2]CB(O)O | 384.6
C-C: [CH2]OC=O + [CH2]B(O)O | 361.5

O=COCCC(F)(F)F

C-F: O=COCC[C](F)F + [F] (fluorine atom) | 531.2
C-H: O=COC[CH]C(F)(F)F + [H] (hydrogen atom) | 431.8
C-C: [CH2]COC=O + F[C](F)F | 420.4
C-H: O=[C]OCCC(F)(F)F + [H] (hydrogen atom) | 417.4
C-O: [CH]=O (formyl radical) + [O]CCC(F)(F)F | 416.3
C-H: O=CO[CH]CC(F)(F)F + [H] (hydrogen atom) | 411.2
C-C: [CH2]OC=O + [CH2]C(F)(F)F | 382.2
C-O: [O]C=O + [CH2]CC(F)(F)F | 379.9

O=COCCC(F)F

C-F: O=COCC[CH]F + [F] (fluorine atom) | 508.2
C-H: O=COC[CH]C(F)F + [H] (hydrogen atom) | 433.5
C-H: O=COCC[C](F)F + [H] (hydrogen atom) | 426.1
C-O: [CH]=O (formyl radical) + [O]CCC(F)F | 417.6
C-H: O=[C]OCCC(F)F + [H] (hydrogen atom) | 415.8
C-H: O=CO[CH]CC(F)F + [H] (hydrogen atom) | 413.2
C-C: [CH2]COC=O + F[CH]F | 402.8
C-C: [CH2]OC=O + [CH2]C(F)F | 383.8
C-O: [O]C=O + [CH2]CC(F)F | 382.9

O=COCCC1CCC1

C-H: O=COCCC1[CH]CC1 + [H] (hydrogen atom) | 420.5
C-O: [CH]=O (formyl radical) + [O]CCC1CCC1 | 419.1
C-H: O=COCCC1C[CH]C1 + [H] (hydrogen atom) | 418.8
C-H: O=COC[CH]C1CCC1 + [H] (hydrogen atom) | 417.7
C-H: O=COCC[C]1CCC1 + [H] (hydrogen atom) | 413.6
C-H: O=[C]OCCC1CCC1 + [H] (hydrogen atom) | 413.4
C-H: O=CO[CH]CC1CCC1 + [H] (hydrogen atom) | 411.0
C-O: [O]C=O + [CH2]CC1CCC1 | 386.6
C-C: [CH2]COC=O + [CH]1CCC1 | 382.9
C-C: [CH2]OC=O + [CH2]C1CCC1 | 372.9

O=COCCCF

C-F: [CH2]CCOC=O + [F] (fluorine atom) | 474.1
C-H: O=COC[CH]CF + [H] (hydrogen atom) | 422.6
C-H: O=COCC[CH]F + [H] (hydrogen atom) | 418.9
C-O: [CH]=O (formyl radical) + [O]CCCF | 417.3
C-H: O=[C]OCCCF + [H] (hydrogen atom) | 414.5
C-H: O=CO[CH]CCF + [H] (hydrogen atom) | 413.5
C-C: [CH2]COC=O + [CH2]F | 389.0
C-O: [O]C=O + [CH2]CCF | 385.9
C-C: [CH2]OC=O + [CH2]CF | 379.6

O=COCCOc1ccccc1

C-H: O=COCCOc1cc[c]cc1 + [H] (hydrogen atom) | 475.8
C-H: O=COCCOc1[c]cccc1 + [H] (hydrogen atom) | 471.1
C-H: O=COCCOc1c[c]ccc1 + [H] (hydrogen atom) | 470.7
C-O: [O]CCOC=O + [c]1ccccc1 (phenyl radical) | 426.9
C-O: [CH]=O (formyl radical) + [O]CCOc1ccccc1 | 417.6
C-H: O=[C]OCCOc1ccccc1 + [H] (hydrogen atom) | 416.3
C-H: O=CO[CH]COc1ccccc1 + [H] (hydrogen atom) | 414.4
C-H: O=COC[CH]Oc1ccccc1 + [H] (hydrogen atom) | 398.1
C-O: [O]C=O + [CH2]COc1ccccc1 | 383.5
C-C: [CH2]OC=O + [CH2]Oc1ccccc1 | 364.3
C-O: [CH2]COC=O + [O]c1ccccc1 (phenoxy radical) | 280.0